**Reaction enthalpies from bond strengths (calculated, isolated molecules, 298.15 K, bond dissociation enthalpies in kJ/mol, ±2 kJ/mol)**

CC(=O)Oc1cc(N)on1 + hydrogen bromide (Br) -> Nc1cc(Br)no1 + acetic acid (CC(=O)O)
Broken: C-O in CC(=O)Oc1cc(N)on1 427, Br-H in hydrogen bromide (Br) 365
Formed: C-Br in Nc1cc(Br)no1 347, O-H in acetic acid (CC(=O)O) 457
ΔH = 792 - 804 = -12 kJ/mol

N#Cc1cc(Br)[nH]n1 + chloromethane (CCl) -> methane (C) + N#Cc1n[nH]c(Br)c1Cl
Broken: H-C in N#Cc1cc(Br)[nH]n1 515, C-Cl in chloromethane (CCl) 350
Formed: H-C in methane (C) 438, C-Cl in N#Cc1n[nH]c(Br)c1Cl 426
ΔH = 865 - 864 = 1 kJ/mol

CN=C(Cc1ccc(Cl)cc1)c1ccco1 + hydrogen chloride (Cl) -> CN=C(c1ccco1)C(Cl)c1ccc(Cl)cc1 + hydrogen ([H][H])
Broken: C-H in CN=C(Cc1ccc(Cl)cc1)c1ccco1 365, Cl-H in hydrogen chloride (Cl) 431
Formed: C-Cl in CN=C(c1ccco1)C(Cl)c1ccc(Cl)cc1 285, H-H in hydrogen ([H][H]) 435
ΔH = 796 - 720 = 76 kJ/mol

COC1CCCCC1F + methane (C) -> dimethyl ether (COC) + fluorocyclohexane (FC1CCCCC1)
Broken: O-C in COC1CCCCC1F 362, C-H in methane (C) 438
Formed: O-C in dimethyl ether (COC) 349, C-H in fluorocyclohexane (FC1CCCCC1) 419
ΔH = 800 - 768 = 32 kJ/mol